Tautomeric equilibria (computed, gas phase, 298.15 K, ±0.4 kcal/mol):

tautomer A: tautomer B | ΔH (A to B) (kcal/mol) | ΔG (A to B) (kcal/mol) | B at equilibrium (%)
CSC(C)C=C(O)O: CSC(C)CC(=O)O | -21.3 | -21.8 | >99
C=C(O)NCC(C)SC: CSC(C)CNC(C)=O | -24.7 | -25.7 | >99
CSC(C)CN=C(C)O: CSC(C)CNC(C)=O | -13.7 | -13.9 | >99
C=C(O)OCC(C)SC: CSC(C)COC(C)=O | -26.3 | -26.8 | >99